**Bonds broken and formed (calculated, isolated molecules, 298.15 K, bond dissociation enthalpies in kJ/mol, ±1.9 kJ/mol)**

CC(=O)OCC#N + O → N#CO + COC(C)=O; broken C-C in CC(=O)OCC#N 478, O-H in O 496; formed C-O in N#CO 492, C-H in COC(C)=O 416; ΔH 974 - 908 = 66 kJ/mol